Calculated tautomeric equilibria (gas phase, 298.15 K, machine-learned potential, ±0.03 eV)

tautomer A	tautomer B	ΔH (A to B) (eV)	ΔG (A to B) (eV)
CSc1ccc2c(c1)NC(=C(C)C)C=C2	CSc1ccc2ccc(C(C)C)nc2c1	-0.681	-0.639